Enthalpies of isomers (calculated, gas phase, 298.15 K)

**C10H10N2OS (±0.6 kcal/mol)**

isomer: enthalpy above the lowest of these (kcal/mol)
- CSc1cc2nc(CO)ccc2cn1: 4.7
- N#Cc1ccc(CNC(=O)CS)cc1: 0.0
- CSC/C(=N\O)c1ccc(C#N)cc1: 44.9
- N#Cc1ccc(COC(=N)CS)cc1: 17.0
- CCc1ccncc1Oc1nccs1: 19.1
- N#CCCC(=S)OCc1ccncc1: 24.4
- c1nc2c(c3nscc13)OCCCC2: 20.2
- c1c2c(cc3snnc13)CCOCC2: 25.8

**C6H7FO (±0.18 kcal/mol)**

- O=C/C=C\C=C/CF: 5.2
- O=C/C=C/C=C/CF: 0.0
- O=C/C=C\C=C\CF: 2.6
- O=C/C=C/C=C\CF: 2.3

**C8H10FN5O2S2 (±0.3 kcal/mol)**

- CC(=O)NCSc1nc(F)nc(SC/C=N/O)n1: 0.0
- CC(=O)NCSc1nc(F)nc(SC/C=N\O)n1: 1.3

**C15H14BrN5O2 (±0.3 kcal/mol)**

- CCc1cc(/N=C\O[C@@](C)(Br)c2nnno2)cc2ncccc12: 3.3
- CCc1cc(/N=C/O[C@@](C)(Br)c2nnno2)cc2ncccc12: 0.0

**C6H7F3O2S (±0.2 kcal/mol)**

- CC(=O)[C@@H]1SC[C@H]1OC(F)(F)F: 0.0
- CC(=O)[C@@H]1SC[C@@H]1OC(F)(F)F: 2.1

**C7H11NS (±0.19 kcal/mol)**

- C=C/C=C\N[C@@H](S)C=C: 1.7
- C=C/C=C/N[C@@H](S)C=C: 0.0

**C9H8O (±0.2 kcal/mol)**

- C#C/C=C\O[C@@H](C#C)C=C: 1.0
- C#C/C=C/O[C@@H](C#C)C=C: 0.0

**C8H8N2OSi (±0.5 kcal/mol)**

- [SiH3]c1ccnc(-c2ccco2)n1: 1.0
- [SiH3]c1nccc(-c2ccco2)n1: 0.0